Reaction enthalpies from bond strengths (computed, isolated molecules, 298.15 K, bond dissociation enthalpies in kcal/mol, from a machine-learned potential, ±0.5 kcal/mol)

FC(Br)CCS + O → OCCS + FCBr; broken C-C in FC(Br)CCS 92.0, O-H in O 118.6; formed C-O in OCCS 94.9, C-H in FCBr 99.6; ΔH 210.6 - 194.5 = 16.1 kcal/mol

FC(Br)CCc1ccc(C(F)(F)F)cc1 + Cl → FC(Cl)Br + CCc1ccc(C(F)(F)F)cc1; broken C-C in FC(Br)CCc1ccc(C(F)(F)F)cc1 93.7, Cl-H in Cl 103.0; formed C-Cl in FC(Cl)Br 80.9, C-H in CCc1ccc(C(F)(F)F)cc1 101.9; ΔH 196.7 - 182.8 = 13.9 kcal/mol